Electron affinities of radicals (calculated, isolated molecules, 298.15 K, ±0.5 kcal/mol)

{"radical": "CCCOC(=O)[C](N)OC", "anion": "CCCOC(=O)[C-](N)OC", "electron_affinity_kcal_per_mol": 22.2}
{"radical": "CC(C)c1cccc(NC(=O)[CH]C2CC2)c1", "anion": "CC(C)c1cccc(NC(=O)[CH-]C2CC2)c1", "electron_affinity_kcal_per_mol": 38.4}
{"radical": "CCCOC(=O)C([NH])OC", "anion": "CCCOC(=O)C([NH-])OC", "electron_affinity_kcal_per_mol": 39.5}
{"radical": "O=C([CH]F)CCO", "anion": "O=C([CH-]F)CCO", "electron_affinity_kcal_per_mol": 51.3}
{"radical": "O=C[CH]Oc1cccc(C(F)(F)F)c1", "anion": "O=C[CH-]Oc1cccc(C(F)(F)F)c1", "electron_affinity_kcal_per_mol": 51.7}
{"radical": "O=C([CH]CO)CF", "anion": "O=C([CH-]CO)CF", "electron_affinity_kcal_per_mol": 55.4}
{"radical": "[O]CCC(=O)CF", "anion": "O=C(CF)CC[O-]", "electron_affinity_kcal_per_mol": 59.0}
{"radical": "CC(C)c1cccc([N]C(=O)CC2CC2)c1", "anion": "CC(C)c1cccc([N-]C(=O)CC2CC2)c1", "electron_affinity_kcal_per_mol": 62.4}
{"radical": "[CH2]S(=O)(=O)N1CC(Cl)CC1=O", "anion": "[CH2-]S(=O)(=O)N1CC(Cl)CC1=O", "electron_affinity_kcal_per_mol": 63.9}
{"radical": "OB(O)c1cccnc1[S]", "anion": "OB(O)c1cccnc1[S-]", "electron_affinity_kcal_per_mol": 71.4}
{"radical": "[O]B(O)c1cccnc1S", "anion": "[O-]B(O)c1cccnc1S", "electron_affinity_kcal_per_mol": 81.9}